# Dissociation curves, calculated (gas phase, molecules kept rigid in the shapes that they have in contact, zero with the same shapes far apart, from a machine-learned potential, ±0.4 kJ/mol)

## O=C(CO)C[SiH3] and furan (c1ccoc1), Si···O

distance (Å)	energy (kJ/mol)
2.96	-12
3.16	-19
3.36	-20
3.56	-19
3.76	-17
4.06	-13
4.36	-10
4.86	-6
5.36	-4
6.36	-2
7.36	-1
9.36	0

## OC=O and indole (c1ccc2[nH]ccc2c1), H···C

distance (Å)	energy (kJ/mol)
1.89	-23
2.09	-34
2.29	-36
2.49	-35
2.69	-31
2.99	-25
3.29	-20
3.79	-13
4.29	-9
5.29	-4
6.29	-2
8.29	-1

## CC/N=N/C and ethylene (C=C), N···C

distance (Å)	energy (kJ/mol)
3.09	-6
3.29	-11
3.49	-12
3.69	-11
3.89	-10
4.19	-8
4.49	-6
4.99	-3
5.49	-2
6.49	-1
7.49	0
9.49	0

## N-methylacetamide (CNC(C)=O) and hydrazine (NN), H···N

distance (Å)	energy (kJ/mol)
1.59	-18
1.79	-41
1.99	-46
2.19	-43
2.39	-38
2.69	-28
2.99	-21
3.49	-12
3.99	-7
4.99	-3
5.99	-1
7.99	0

## CSC(Cl)Cl and dimethyl ether (COC), H···O

distance (Å)	energy (kJ/mol)
1.68	-6
1.88	-18
2.08	-20
2.28	-19
2.48	-16
2.78	-12
3.08	-9
3.58	-5
4.08	-3
5.08	-1
6.08	-1
8.08	0

## CCS and pyridine (c1ccncc1), S···C

distance (Å)	energy (kJ/mol)
3.28	-7
3.48	-14
3.68	-16
3.88	-15
4.08	-13
4.38	-10
4.68	-8
5.18	-5
5.68	-3
6.68	-1
7.68	-1
9.68	0